## Reaction enthalpies from bond strengths, calculated (isolated molecules, 298.15 K, bond dissociation enthalpies in kJ/mol, machine-learned potential, ±2 kJ/mol)

NCCCCC[N+](=O)[O-] + F -> O=[N+]([O-])CCCCCF + N
Broken: C-N in NCCCCC[N+](=O)[O-] 359.3, F-H in F 570.3
Formed: C-F in O=[N+]([O-])CCCCCF 474.9, N-H in N 448.6
ΔH = 929.6 - 923.5 = 6.1 kJ/mol